Computed bonds broken and formed (isolated molecules, 298.15 K, bond dissociation enthalpies in kcal/mol, ±0.6 kcal/mol)

Fc1ccc2ccc(Cl)nc2c1 + C (methane) -> CCl (chloromethane) + Fc1ccc2cccnc2c1; broken Cl-C in Fc1ccc2ccc(Cl)nc2c1 92.3, C-H in C (methane) 104.7; formed Cl-C in CCl (chloromethane) 83.6, C-H in Fc1ccc2cccnc2c1 106.3; ΔH 197.0 - 189.9 = 7.1 kcal/mol